Computed positions (Å), molecules relaxed and distorted. Atoms in the order of the SMILES, hydrogens last

O=C(O)CC(=O)/C=C\c1cccs1:

Relaxed:
21
positions
O 2.059 4.205 1.793
C 1.883 3.141 1.267
O 2.891 2.359 0.889
C 0.466 2.650 0.990
C 0.248 1.251 0.451
O 1.188 0.535 0.122
C -1.155 0.857 0.353
C -1.700 -0.308 -0.074
C -1.155 -1.546 -0.573
C 0.124 -2.012 -0.813
C 0.140 -3.331 -1.316
C -1.116 -3.863 -1.454
S -2.319 -2.765 -0.977
H 2.515 1.536 0.512
H -0.102 2.773 1.913
H 0.020 3.353 0.284
H -1.857 1.615 0.676
H -2.786 -0.317 -0.034
H 0.999 -1.415 -0.633
H 1.041 -3.868 -1.564
H -1.384 -4.845 -1.810

1.595 eV higher:
21
positions
O 2.046 4.249 1.766
C 1.857 3.094 1.262
O 2.879 2.355 0.906
C 0.542 2.667 0.973
C 0.263 1.272 0.441
O 1.155 0.605 0.142
C -1.134 0.854 0.349
C -1.702 -0.234 -0.018
C -1.141 -1.544 -0.605
C 0.149 -2.045 -0.852
C 0.107 -3.277 -1.320
C -1.179 -3.897 -1.371
S -2.300 -2.804 -0.989
H 2.512 1.568 0.510
H -0.075 2.763 1.891
H 0.017 3.379 0.329
H -1.867 1.608 0.718
H -2.851 -0.329 -0.005
H 1.025 -1.407 -0.602
H 1.035 -3.867 -1.548
H -1.411 -4.856 -1.824

CN(C)[C@@H]1C=CCC[C@H]1C(=O)O:

Relaxed:
27
positions
C -1.799 -1.293 0.492
N -1.291 0.012 0.904
C -2.379 0.976 0.992
C -0.176 0.510 0.063
C -0.459 0.413 -1.414
C 0.434 0.003 -2.316
C 1.845 -0.360 -1.965
C 2.221 0.147 -0.580
C 1.137 -0.196 0.430
C 1.585 0.115 1.857
O 2.732 0.322 2.151
O 0.612 0.115 2.773
H -0.984 -2.008 0.405
H -2.326 -1.255 -0.467
H -2.488 -1.653 1.253
H -2.858 1.165 0.025
H -2.000 1.918 1.385
H -3.135 0.596 1.676
H -0.070 1.566 0.333
H -1.455 0.691 -1.740
H 0.137 -0.063 -3.356
H 2.524 0.050 -2.714
H 1.964 -1.447 -2.015
H 2.348 1.232 -0.607
H 3.170 -0.271 -0.248
H 0.963 -1.278 0.394
H -0.249 -0.008 2.293

0.306 eV higher:
27
positions
C -1.799 -1.293 0.492
N -1.291 0.012 0.904
C -2.379 0.976 0.992
C -0.176 0.510 0.063
C -0.459 0.413 -1.414
C 0.434 0.003 -2.316
C 1.845 -0.360 -1.965
C 2.127 0.188 -0.613
C 1.137 -0.196 0.430
C 1.585 0.115 1.857
O 2.732 0.322 2.151
O 0.612 0.115 2.773
H -0.984 -2.008 0.405
H -2.326 -1.255 -0.467
H -2.488 -1.653 1.253
H -2.858 1.165 0.025
H -2.000 1.918 1.385
H -3.135 0.596 1.676
H -0.070 1.566 0.333
H -1.455 0.691 -1.740
H 0.137 -0.063 -3.356
H 2.524 0.050 -2.714
H 1.964 -1.447 -2.015
H 2.348 1.232 -0.607
H 3.170 -0.271 -0.248
H 0.963 -1.278 0.394
H -0.249 -0.008 2.293

C#CC/C=C\C(=C)c1ccncc1:

Relaxed:
24
positions
C 0.558 -4.517 1.495
C -0.165 -3.566 1.334
C -1.026 -2.405 1.105
C -1.062 -2.007 -0.345
C -0.430 -0.960 -0.887
C 0.470 -0.023 -0.189
C 1.444 -0.450 0.630
C 0.256 1.419 -0.450
C -1.016 1.913 -0.735
C -1.186 3.275 -0.951
N -0.191 4.164 -0.916
C 1.028 3.684 -0.654
C 1.301 2.344 -0.421
H 1.188 -5.359 1.643
H -0.673 -1.574 1.715
H -2.037 -2.650 1.436
H -1.667 -2.631 -0.992
H -0.599 -0.756 -1.939
H 2.077 0.248 1.158
H 1.620 -1.505 0.781
H -1.868 1.248 -0.773
H -2.170 3.671 -1.165
H 1.829 4.412 -0.639
H 2.318 2.025 -0.243

1.391 eV higher:
24
positions
C 0.557 -4.496 1.468
C -0.216 -3.507 1.323
C -1.049 -2.412 1.118
C -1.081 -1.995 -0.322
C -0.448 -0.927 -0.857
C 0.455 -0.046 -0.215
C 1.350 -0.501 0.636
C 0.245 1.455 -0.446
C -1.012 1.933 -0.704
C -1.144 3.289 -0.955
N -0.156 4.164 -0.908
C 0.977 3.745 -0.606
C 1.333 2.340 -0.382
H 1.202 -5.352 1.680
H -0.662 -1.552 1.701
H -2.074 -2.624 1.379
H -1.615 -2.591 -0.969
H -0.568 -0.746 -1.919
H 2.054 0.274 1.197
H 1.609 -1.512 0.772
H -1.853 1.236 -0.784
H -2.150 3.658 -1.085
H 1.851 4.440 -0.608
H 2.266 2.098 -0.260